Geometry (computed, isolated molecules, Å, at the energy minimum):

34
C12H10BF3N4O4
O -2.9956 0.0575 -5.4616
C -0.9611 0.0801 -1.5594
N 1.0966 -1.6571 0.4017
H 0.2633 -1.9379 -0.0916
H -1.0080 0.6093 -3.6585
H 3.2757 -1.5614 2.3181
H -3.2403 -1.5388 0.0387
N -1.5532 -0.5104 -0.5394
H -4.9490 -1.4853 -3.5246
O 0.2379 0.6687 -1.3967
C -2.7508 -1.0598 -0.7990
C -1.5188 0.1237 -2.8410
O -4.7421 -1.1435 -4.4029
H -3.5529 -0.0301 -6.2375
C 1.3415 -2.3505 1.6817
F 1.8952 3.4269 4.0716
C 2.0443 1.2592 2.2200
C 1.8275 -0.0542 1.8590
H 0.7526 2.9083 -0.2399
C 1.1826 -0.3043 0.6524
C 1.0505 2.0526 0.3512
C 2.9794 2.6956 3.8613
H 0.3966 -2.5227 2.2040
F 3.6080 2.5496 5.0198
H 1.8297 -3.3056 1.5102
O 2.6943 1.4417 3.4258
C 2.2144 -1.3664 2.4812
B -3.5417 -0.5223 -4.3649
C -2.7509 -0.4742 -2.9995
F 3.7811 3.3549 3.0381
N 1.6714 2.3038 1.5096
N -3.3827 -1.0768 -1.9562
H 2.0232 -1.4124 3.5501
C 0.7812 0.7817 -0.1219

Structure: OB(O)c1cc(Oc2cnc(OC(F)(F)F)c3c2NCC3)ncn1

49
C15H25NO6P2
H -0.0360 -0.4472 3.5547
C -2.0430 -2.3192 -2.1362
H -2.2200 -1.4273 -2.7385
C -0.3160 -1.1372 -0.6395
C 0.8921 -2.0096 -0.9048
H -2.4502 -3.2126 2.1690
C -2.6322 -1.0710 0.0230
O 1.6755 -1.8671 -1.8077
C -0.2641 0.1101 -1.5229
C -1.8295 -0.3363 1.1224
H 1.7919 -3.5044 -0.2465
H -2.0641 0.7303 1.0858
C 0.8564 2.7493 -3.0268
O 2.4476 -0.3368 1.1945
H -2.9654 -2.8989 -2.1201
H -1.4649 -2.8591 -0.1465
C 0.7092 1.0469 -0.7937
H -1.2589 0.5611 -1.5753
H 1.7772 2.1993 -3.2197
N 1.7666 0.6488 1.4312
H 0.0369 2.2830 -3.5717
C 0.4574 0.7698 0.7057
H -0.7756 -2.7572 2.5458
O 2.0654 1.5414 2.2103
H 4.4894 1.7979 -0.8757
C -1.0375 -0.1248 3.8446
O 3.6792 2.0789 -0.4311
P -2.3677 -0.8669 2.8171
H -1.2795 -2.9175 -2.6345
O 3.7738 3.6029 -2.0725
H -1.0903 0.9626 3.7883
H 1.8976 3.5123 0.5400
C -1.6225 -1.9458 -0.7252
C -0.3301 -0.5467 0.7853
C 3.2148 3.1516 -1.1058
H -3.0842 -0.3524 -0.6627
C -1.8197 -2.6209 2.8323
C 1.9234 3.6477 -0.5411
H 0.1425 -1.2266 1.4904
H -1.1992 -0.4101 4.8836
O 0.9880 -3.0211 -0.0179
H 1.8289 4.7057 -0.7764
H -1.9536 -3.0064 3.8429
P 0.4166 2.8136 -1.2476
H 1.7269 0.7362 -1.0340
H -0.0519 1.5880 1.2103
H 0.0706 -0.1113 -2.5331
H 0.9775 3.7659 -3.3984
H -3.4496 -1.6692 0.4288

Structure: C[C@@H]1C[C@@H](P(C)C)[C@@H]2[C@@H]([N+](=O)[O-])[C@H]([P@](C)CC(=O)O)C[C@@]21C(=O)O

49
C15H25NO6P2
C 0.1907 -3.6665 1.5924
C -2.1775 1.1024 0.6432
H -2.6274 1.0482 -1.4901
H -1.7390 -0.3534 -0.8968
H 3.4276 -2.5368 -0.0133
C 1.7108 -2.8726 -1.2378
H -2.4024 2.1736 0.6520
H -1.7173 1.0175 -3.8493
C 1.6822 2.1583 -2.6476
H -1.0431 2.6423 -3.5952
O 2.1897 -1.8337 -1.9473
C 0.2561 1.3328 0.3048
H -3.4618 0.5674 2.3087
C -0.7993 1.6016 -3.8159
H 1.8658 0.0632 -0.5558
H -0.0365 -0.4833 2.8112
H 0.7145 2.2901 0.5418
O 3.4952 0.1883 1.1438
H 1.2851 3.1653 -2.5094
C -1.8473 0.7311 -0.7977
H 1.5361 -1.6043 -2.6265
C 2.4737 -3.0556 0.0335
C -0.8103 1.9439 2.5193
C -0.4794 -0.4951 1.8165
N 2.3533 0.5483 1.3867
H -3.2616 -0.7197 1.1172
H -1.1348 2.1148 4.3443
C 0.5400 -1.0292 0.7999
O -0.6221 3.1262 2.3915
O 1.9971 1.1124 2.4114
P 0.3513 0.8961 -2.5748
H 2.6382 -4.1164 0.2162
C -0.5174 1.4476 -1.0398
H -0.7379 2.5120 -1.1756
H 0.0202 -1.3895 -0.0933
C 1.3032 0.2205 0.3577
H 0.6184 -4.6252 1.8842
O -1.1359 1.3912 3.7044
P 1.5382 -2.4227 1.5209
H 2.1767 2.1031 -3.6168
H -0.5207 -3.3722 2.3629
C -3.3574 0.3583 1.2441
H -4.2789 0.6637 0.7491
H -0.3183 -3.7804 0.6358
H -0.3329 1.5488 -4.7992
H -1.3630 -1.1258 1.8656
H 2.4329 1.9657 -1.8817
O 0.7385 -3.5033 -1.5749
C -0.8131 0.9508 1.3795

Structure: C[C@@H]1C[C@H](P(C)C)[C@@H]2[C@@H]([N+](=O)[O-])[C@@H]([P@@](C)CC(=O)O)C[C@@]21C(=O)O

26
C10H10ClNO4
C -1.1187 1.7267 0.7041
N -0.5996 2.8787 1.5065
H -1.7176 -3.8021 0.3971
H -1.2771 2.1022 -0.3008
C -0.1417 0.5733 0.7435
O 2.1820 -0.5587 1.2292
O -0.1936 2.6335 2.6310
C 2.1942 0.4006 0.5073
O -0.6336 3.9817 0.9884
H 3.3213 0.8552 -1.2289
H 3.4353 2.0677 0.0400
C 3.3971 0.9983 -0.1524
H -0.7939 -1.8836 1.6712
C -1.3565 -1.5773 -2.1397
H -1.5047 -1.5105 -3.2071
C -1.6702 -2.7535 -1.4698
C -0.8552 -0.5029 -1.4177
H -2.0634 1.4376 1.1586
C -1.4804 -2.8739 -0.1005
C -0.6641 -0.6005 -0.0399
C -0.9711 -1.7922 0.6083
H 0.0484 0.2827 1.7739
O 1.0717 1.0888 0.1744
Cl -2.3012 -4.0937 -2.3624
H 4.2897 0.5106 0.2216
H -0.5972 0.4113 -1.9360

Structure: CC(=O)O[C@@H](C[N+](=O)[O-])c1ccc(Cl)cc1

22
C7H9N3O3
O 0.8585 1.5506 -0.5601
C -0.6792 -1.4512 0.6215
O -3.2861 2.2333 -0.8127
C -1.9410 1.8910 -0.6191
H 0.1844 -2.0843 0.7627
C 1.8391 -0.5885 -0.8423
H 3.7771 -1.1506 -0.1056
N -2.9108 -0.0302 0.4242
H 1.4942 -1.6104 -0.9878
H 2.9784 -1.0011 2.1232
H -3.8126 1.6069 -0.3001
N -1.8315 -1.9442 1.0945
H -1.4437 2.5956 0.0535
C -0.5825 -0.2055 0.0304
O 2.3503 -1.0903 1.4052
H -1.4124 1.9487 -1.5710
C 2.9223 -0.5545 0.2190
C -1.7820 0.5083 -0.0403
C 0.7113 0.3500 -0.4653
N -2.9293 -1.2309 0.9810
H 2.2501 -0.2200 -1.7813
H 3.2455 0.4773 0.3705

Structure: O=C(CCO)c1cnnnc1CO

19
C6H10N2O
C 0.8455 -1.2954 0.7321
N 1.3772 -0.2854 -2.9230
H 1.4437 -2.0904 1.1832
H 1.5314 -0.5552 0.3113
H -0.9922 1.7168 -2.3597
H -1.5950 0.0244 0.4820
C 0.5232 0.2893 -2.3963
H 0.6043 -0.2500 2.5733
H 0.5503 -2.0768 -1.0292
H -1.2775 0.2711 -1.3767
C 0.0618 1.7498 -0.4949
C -0.0318 -0.6579 1.7868
N -0.1034 1.5418 0.7432
H 0.7242 2.5675 -0.7720
C -0.9251 0.4477 1.2314
O 0.0001 -1.8221 -0.2854
H -0.6691 -1.4233 2.2316
H -1.5351 0.8475 2.0401
C -0.5327 1.0008 -1.6777

Structure: N#CC/C=N\CCCO